**Tautomers, computed (isolated molecules, 298.15 K, from a machine-learned potential, ±4 kJ/mol)**

| tautomer A | tautomer B | ΔH (A to B) (kJ/mol) | ΔG (A to B) (kJ/mol) |
| --- | --- | --- | --- |
| CN(c1nnno1)[Si](C)(C)CN(C(O)=C1C=NN=N1)C(N)B(O)O | CN(c1nnno1)[Si](C)(C)CN(C(=O)c1c[nH]nn1)C(N)B(O)O | -113.9 | -114.8 |
| CN(c1nnno1)[Si](C)(C)CN(C(=O)c1cn[nH]n1)C(N)B(O)O | CN(c1nnno1)[Si](C)(C)CN(C(=O)c1c[nH]nn1)C(N)B(O)O | -2.9 | -4.0 |
| CN(c1nnno1)[Si](C)(C)CN(C(=O)C1C=NN=N1)C(N)B(O)O | CN(c1nnno1)[Si](C)(C)CN(C(=O)c1c[nH]nn1)C(N)B(O)O | -124.8 | -121.6 |
| CN(c1nnno1)[Si](C)(C)CN(C(=O)c1cnn[nH]1)C(N)B(O)O | CN(c1nnno1)[Si](C)(C)CN(C(=O)c1c[nH]nn1)C(N)B(O)O | -10.8 | -12.0 |